Proton affinities (calculated, gas phase, 298.15 K, from a machine-learned potential, ±0.4 kcal/mol):

**C#CCC1OC1Cl**

ion formed,atom,proton affinity (kcal/mol)
C#CCC1[OH+]C1Cl,O,186.5

**C#CCC1OC1F**

ion formed,atom,proton affinity (kcal/mol)
C#CCC1[OH+]C1F,O,184.0

**C=C(C)C1OC1C(=O)OC**

ion formed,atom,proton affinity (kcal/mol)
C=C(C)C1OC1C(=[OH+])OC,O,201.5
C=C(C)C1[OH+]C1C(=O)OC,O,197.0
C=C(C)C1OC1C(=O)[OH+]C,O,183.9